Isomers of C13H11N5O5, calculated (isolated molecules, 298.15 K, ±1.4 kJ/mol):

isomer: relative enthalpy (kJ/mol)
O=[N+]([O-])c1cc(/C(=N/O)Oc2ccccc2)c(C/C=N/O)nn1: 0
O=[N+]([O-])c1cc(/C(=N/O)Oc2ccccc2)c(C/C=N\O)nn1: 1
O=[N+]([O-])c1cc(/C(=N\O)Oc2ccccc2)c(C/C=N/O)nn1: 3
O=[N+]([O-])c1cc(/C(=N\O)Oc2ccccc2)c(C/C=N\O)nn1: 4